Distorted molecules: calculated positions (Å), displacements from the relaxed shape (Å), forces (eV/Å, ±0.009) and work on the way back, half of force times distance (eV); atoms in the order of the SMILES, hydrogens last

COc1ccc(CO/C=C\S(C)(=O)=O)cc1:

30
positions, displacements, forces, work
C 0.934 -4.582 -1.180 0.000 0.000 0.000 -0.024 -0.011 0.021 0.000
O 0.701 -4.268 0.180 0.000 0.000 0.000 0.002 -0.048 0.037 0.000
C 0.657 -2.951 0.508 0.000 0.000 0.000 0.124 0.291 -0.738 0.000
C 0.820 -1.908 -0.401 0.000 0.000 0.000 0.018 -0.936 -0.142 0.000
C 0.751 -0.589 0.041 0.000 0.000 0.000 0.876 -0.695 -5.161 0.000
C 0.534 -0.323 1.272 0.019 -0.023 -0.107 -1.436 1.809 8.611 0.495
C 0.462 1.124 1.858 0.000 0.000 0.000 0.159 -0.775 -1.231 0.000
O -0.082 2.001 0.863 0.000 0.000 0.000 -0.073 0.244 0.039 0.000
C -1.374 1.779 0.575 0.000 0.000 0.000 0.059 0.008 0.034 0.000
C -1.924 2.156 -0.582 0.000 0.000 0.000 -0.005 0.019 -0.047 0.000
S -1.002 2.813 -1.919 0.000 0.000 0.000 0.011 0.011 0.062 0.000
C -0.349 4.331 -1.297 0.000 0.000 0.000 0.004 -0.032 0.009 0.000
O -1.949 3.118 -2.950 0.000 0.000 0.000 -0.026 0.011 -0.033 0.000
O 0.109 1.952 -2.203 0.000 0.000 0.000 0.008 -0.010 -0.003 0.000
C 0.343 -1.353 2.278 0.000 0.000 0.000 0.352 -0.109 -1.734 0.000
C 0.418 -2.669 1.854 0.000 0.000 0.000 -0.111 0.427 0.621 0.000
H 0.928 -5.665 -1.240 0.000 0.000 0.000 0.000 0.006 0.000 0.000
H 1.902 -4.204 -1.511 0.000 0.000 0.000 0.005 0.015 0.000 0.000
H 0.148 -4.176 -1.819 0.000 0.000 0.000 0.008 0.001 0.008 0.000
H 0.991 -2.101 -1.448 0.000 0.000 0.000 0.003 -0.034 0.006 0.000
H 0.856 0.214 -0.677 0.000 0.000 0.000 0.023 -0.018 -0.117 0.000
H -0.131 1.202 2.773 0.000 0.000 0.000 -0.030 -0.294 -0.099 0.000
H 1.453 1.525 2.054 0.000 0.000 0.000 0.023 -0.058 0.019 0.000
H -1.966 1.300 1.349 0.000 0.000 0.000 0.004 -0.002 0.000 0.000
H -2.979 2.037 -0.770 0.000 0.000 0.000 0.001 -0.005 0.006 0.000
H 0.246 4.753 -2.103 0.000 0.000 0.000 0.003 0.007 -0.010 0.000
H 0.271 4.110 -0.433 0.000 0.000 0.000 -0.002 0.004 -0.008 0.000
H -1.174 4.989 -1.042 0.000 0.000 0.000 -0.007 0.011 -0.002 0.000
H 0.144 -1.144 3.323 0.000 0.000 0.000 0.037 0.233 -0.169 0.000
H 0.284 -3.490 2.542 0.000 0.000 0.000 -0.008 -0.069 0.018 0.000

Sum of the work: 0.495 eV. Energy above the relaxed shape: 0.468 eV

C[Si](C)(C)[C@H]1CC[C@@H]1[N+](=O)[O-]:

26
positions, displacements, forces, work
C 2.120 0.531 -1.216 0.018 0.049 -0.006 -1.055 -2.307 1.031 0.069
Si 0.590 1.057 -0.277 0.006 0.021 0.002 0.113 -0.574 -0.311 0.006
C 0.945 2.377 0.935 -0.048 -0.019 0.003 2.649 1.271 -0.645 0.077
C -0.714 1.617 -1.449 0.008 -0.008 0.032 0.539 0.160 -2.195 0.034
C -0.101 -0.406 0.660 -0.011 0.027 -0.018 0.203 -0.481 -0.070 0.007
C -1.445 -0.334 1.437 0.005 0.025 0.001 -0.301 -1.089 -2.474 0.016
C -1.701 -1.814 0.975 0.018 0.007 -0.038 -0.730 0.248 0.757 0.020
C -0.679 -1.629 -0.130 0.010 0.000 -0.029 0.598 -0.064 2.691 0.036
N 0.269 -2.771 -0.323 0.012 -0.022 0.048 -1.722 2.861 -4.868 0.159
O 0.718 -3.359 0.567 0.010 -0.001 -0.019 1.522 -2.169 3.568 0.025
O 0.541 -2.938 -1.525 -0.010 0.024 0.016 0.232 -0.402 0.376 0.003
H 2.883 0.169 -0.525 -0.002 0.020 0.002 0.070 0.137 0.059 -0.001
H 1.874 -0.356 -1.850 0.006 -0.006 0.028 0.141 0.772 0.237 -0.001
H 2.514 1.301 -1.786 0.003 0.010 0.031 0.771 1.394 -1.222 0.011
H 0.108 2.715 1.472 -0.001 0.009 -0.019 -1.184 0.455 0.694 0.004
H 1.410 3.282 0.395 0.026 0.008 -0.021 -0.759 -1.185 0.716 0.022
H 1.724 2.069 1.663 -0.023 -0.001 0.012 -0.451 0.049 -0.318 -0.003
H -1.623 1.874 -0.982 0.017 -0.044 -0.011 -1.092 0.394 0.735 0.022
H -0.980 0.865 -2.224 -0.009 0.007 -0.009 0.276 0.157 0.517 0.003
H -0.407 2.501 -2.062 -0.047 0.006 -0.030 -0.073 -0.515 0.622 0.009
H 0.643 -0.821 1.336 -0.020 0.013 -0.027 0.223 -0.002 0.166 0.004
H -2.152 0.327 0.932 -0.008 -0.007 -0.029 0.049 0.108 0.297 0.005
H -1.404 -0.183 2.463 0.006 -0.033 -0.038 0.027 0.489 1.731 0.041
H -1.332 -2.503 1.735 0.000 0.014 -0.017 0.077 0.016 -0.116 -0.001
H -2.730 -2.101 0.710 -0.005 0.005 -0.003 0.418 0.105 -0.066 0.001
H -1.093 -1.358 -1.037 0.017 0.008 0.029 -0.541 0.174 -1.913 0.032

Sum of the work: 0.597 eV. Energy above the relaxed shape: 0.581 eV